# Reaction energies (computed, isolated molecules, 298.15 K, ±3 kJ/mol)

reaction: type, reaction enthalpy (kJ/mol)
- COCCC(N)S(C)(=O)=O + ClCl → COCCC(N)S(=O)(=O)CCl + Cl: chlorination of a saturated carbon, -95.0